# Reaction enthalpies from bond strengths (calculated, isolated molecules, 298.15 K, bond dissociation enthalpies in kcal/mol, machine-learned potential, ±0.5 kcal/mol)

COP(=O)(OC)OC(C)CN(C)C + Cl (hydrogen chloride) -> CN(C)CCl + CCOP(=O)(OC)OC
Broken: C-C in COP(=O)(OC)OC(C)CN(C)C 82.6, Cl-H in Cl (hydrogen chloride) 103.0
Formed: C-Cl in CN(C)CCl 81.9, C-H in CCOP(=O)(OC)OC 98.5
ΔH = 185.6 - 180.4 = 5.2 kcal/mol

COP(=O)(OC)OC(C)C[N+](=O)[O-] + C (methane) -> COP(C)(=O)OC + CC(O)C[N+](=O)[O-]
Broken: P-O in COP(=O)(OC)OC(C)C[N+](=O)[O-] 115.3, C-H in C (methane) 104.7
Formed: P-C in COP(C)(=O)OC 93.5, O-H in CC(O)C[N+](=O)[O-] 108.8
ΔH = 220.0 - 202.3 = 17.7 kcal/mol

CSC(C)C + ClCl (chlorine) -> CCl (chloromethane) + CSC(C)Cl
Broken: C-C in CSC(C)C 82.5, Cl-Cl in ClCl (chlorine) 57.8
Formed: C-Cl in CCl (chloromethane) 83.6, C-Cl in CSC(C)Cl 78.1
ΔH = 140.3 - 161.7 = -21.4 kcal/mol

CSC(C)CC(C)C + S (hydrogen sulfide) -> CS (methanethiol) + CCCC(C)SC
Broken: C-C in CSC(C)CC(C)C 88.2, S-H in S (hydrogen sulfide) 90.9
Formed: C-S in CS (methanethiol) 74.4, C-H in CCCC(C)SC 98.3
ΔH = 179.1 - 172.7 = 6.4 kcal/mol

CSC(C)CC1CC1 + S (hydrogen sulfide) -> SCC1CC1 + CCSC
Broken: C-C in CSC(C)CC1CC1 79.2, S-H in S (hydrogen sulfide) 90.9
Formed: C-S in SCC1CC1 72.3, C-H in CCSC 92.6
ΔH = 170.1 - 164.9 = 5.2 kcal/mol